Acidities of O=C(CO)OO (calculated, gas phase, 298.15 K, ±1.8 kJ/mol)

ion formed: atom, deprotonation enthalpy (kJ/mol)
O=C(CO)O[O-]: O, 1427
O=C([CH-]O)OO: C, 1496